Computed tautomers (isolated molecules, 298.15 K, ±0.018 eV):

tautomer A	tautomer B	ΔH (A to B) (eV)	ΔG (A to B) (eV)
CC(=CO)CC=[N+]([O-])O	CC(C=O)CC[N+](=O)[O-]	-0.682	-0.713
CC(=CO)CC[N+](=O)[O-]	CC(C=O)CC[N+](=O)[O-]	-0.262	-0.287
CC(C=O)CC=[N+]([O-])O	CC(C=O)CC[N+](=O)[O-]	-0.519	-0.504